Deprotonation enthalpies, calculated (isolated molecules, 298.15 K, from a machine-learned potential, ±0.5 kcal/mol)

Nc1cnccc1C(F)(F)F:

ion formed: atom, deprotonation enthalpy (kcal/mol)
[NH-]c1cnccc1C(F)(F)F: N, 350.4

Nc1ccccc1C(F)(F)F:

[NH-]c1ccccc1C(F)(F)F: N, 357.6